**Geometry and vibrations (calculated, isolated molecules, Å, at the energy minimum)**

**CSCN(C)/C=C/c1ccc(C(F)(F)F)cc1, C12H14F3NS**

31
CSCN(C)/C=C/c1ccc(C(F)(F)F)cc1 C12H14F3NS
C 1.8439 1.7980 2.5957
S 2.1408 0.5836 3.8945
C 2.3450 -0.9123 2.8753
N 1.1589 -1.4274 2.2469
C 0.1175 -1.9037 3.1288
C 0.7929 -0.8957 1.0337
C -0.4543 -0.8470 0.5235
C -0.7735 -0.3284 -0.8033
C -2.1004 0.0030 -1.0999
C -2.4589 0.5289 -2.3337
C -1.4872 0.7329 -3.3035
C -1.8430 1.2703 -4.6531
F -1.7712 0.3241 -5.6036
F -3.0833 1.7670 -4.6923
F -1.0105 2.2504 -5.0342
C -0.1612 0.3963 -3.0372
C 0.1881 -0.1334 -1.8074
H 0.9197 1.5910 2.0629
H 2.6797 1.8245 1.8985
H 1.7641 2.7658 3.0848
H 2.7445 -1.6589 3.5602
H 3.0903 -0.7094 2.1067
H -0.5298 -1.0935 3.4778
H -0.4882 -2.6427 2.6074
H 0.5789 -2.3739 3.9939
H 1.6306 -0.5079 0.4656
H -1.2947 -1.1651 1.1258
H -2.8608 -0.1462 -0.3446
H -3.4881 0.7852 -2.5366
H 0.5931 0.5410 -3.7980
H 1.2170 -0.4164 -1.6348

Vibrational wavenumbers, cm⁻¹: 4, 22, 28, 47, 68, 79, 137, 145, 175, 188, 201, 220, 229, 266, 304, 316, 385, 401, 404, 419, 449, 499, 518, 534, 585, 603, 647, 666, 685, 749, 749, 775, 811, 843, 853, 863, 892, 908, 963, 974, 978, 986, 1018, 1032, 1091, 1096, 1131, 1147, 1169, 1201, 1204, 1209, 1242, 1252, 1312, 1326, 1336, 1348, 1360, 1361, 1392, 1420, 1446, 1457, 1469, 1477, 1492, 1495, 1520, 1560, 1618, 1661, 1692, 3011, 3043, 3055, 3094, 3118, 3133, 3137, 3150, 3163, 3178, 3184, 3186, 3202, 3213
Zero-point energy: 633.8 kJ/mol
Entropy at 298.15 K (vibrations below 60 cm^-1 counted as 60): 563.6 J/(mol K)
Rotational constants (GHz): 1.099, 0.134, 0.129

**CSCN(C)/C=C\c1ccc(C(F)(F)F)cc1, C12H14F3NS**

31
CSCN(C)/C=C\c1ccc(C(F)(F)F)cc1 C12H14F3NS
C 0.1687 -3.7453 0.0468
S 1.6823 -3.2696 0.9029
C 0.9478 -2.4193 2.3412
N 0.3678 -1.1399 2.0706
C 1.2843 -0.0438 1.8602
C -0.9683 -1.0777 1.7445
C -1.6222 -0.2097 0.9429
C -1.0670 0.7134 -0.0513
C 0.0013 0.3427 -0.8808
C 0.4734 1.1998 -1.8624
C -0.1230 2.4446 -2.0428
C 0.4189 3.3649 -3.0915
F 1.5948 3.9010 -2.7258
F 0.6385 2.7256 -4.2490
F -0.4075 4.3829 -3.3512
C -1.1958 2.8246 -1.2451
C -1.6635 1.9611 -0.2644
H 0.4696 -4.2758 -0.8533
H -0.4179 -2.8739 -0.2335
H -0.4293 -4.4108 0.6667
H 1.7696 -2.3093 3.0487
H 0.1919 -3.0752 2.7737
H 1.8200 -0.1020 0.9102
H 2.0165 -0.0534 2.6685
H 0.7342 0.8928 1.8917
H -1.5588 -1.8178 2.2762
H -2.7021 -0.2344 1.0136
H 0.4481 -0.6361 -0.7686
H 1.2924 0.8964 -2.4996
H -1.6642 3.7863 -1.3925
H -2.5005 2.2578 0.3534

Vibrational wavenumbers, cm⁻¹: 8, 23, 39, 54, 73, 89, 122, 150, 167, 174, 214, 237, 256, 278, 282, 339, 364, 407, 419, 420, 443, 497, 544, 583, 598, 610, 643, 683, 726, 742, 748, 752, 779, 811, 854, 862, 891, 909, 950, 979, 981, 999, 1015, 1034, 1082, 1090, 1128, 1153, 1171, 1174, 1202, 1204, 1233, 1255, 1289, 1314, 1329, 1342, 1358, 1362, 1436, 1437, 1454, 1460, 1474, 1479, 1489, 1491, 1529, 1557, 1613, 1662, 1683, 3022, 3042, 3046, 3083, 3111, 3132, 3133, 3142, 3147, 3173, 3180, 3184, 3201, 3214
Zero-point energy: 634.1 kJ/mol
Entropy at 298.15 K (vibrations below 60 cm^-1 counted as 60): 559.7 J/(mol K)
Rotational constants (GHz): 0.860, 0.179, 0.166